Reaction enthalpies from bond strengths, calculated (isolated molecules, 298.15 K, bond dissociation enthalpies in kcal/mol, from a machine-learned potential, ±0.6 kcal/mol)

COC(=O)c1c[nH]c2cc(C(C)(C)C)ccc12 + Cl → COC(=O)c1c[nH]c2c(Cl)c(C(C)(C)C)ccc12 + [H][H]; broken C-H in COC(=O)c1c[nH]c2cc(C(C)(C)C)ccc12 112.4, Cl-H in Cl 103.0; formed C-Cl in COC(=O)c1c[nH]c2c(Cl)c(C(C)(C)C)ccc12 94.1, H-H in [H][H] 104.1; ΔH 215.4 - 198.2 = 17.2 kcal/mol

COC(=O)c1c[nH]c2cc(C(C)=O)ccc12 + F → CC(=O)F + COC(=O)c1c[nH]c2ccccc12; broken C-C in COC(=O)c1c[nH]c2cc(C(C)=O)ccc12 99.3, F-H in F 136.3; formed C-F in CC(=O)F 121.7, C-H in COC(=O)c1c[nH]c2ccccc12 113.0; ΔH 235.6 - 234.7 = 0.9 kcal/mol

COC(=O)c1c[nH]c2cc(C)ccc12 + OO → Cc1ccc2c(C(=O)O)c[nH]c2c1 + COO; broken C-O in COC(=O)c1c[nH]c2cc(C)ccc12 99.3, O-O in OO 50.1; formed C-O in Cc1ccc2c(C(=O)O)c[nH]c2c1 108.8, O-O in COO 44.1; ΔH 149.4 - 152.9 = -3.5 kcal/mol